Computed reaction energies (gas phase, 298.15 K, ±0.8 kcal/mol)

reaction,reaction enthalpy (kcal/mol),ΔG (kcal/mol),log10 K
N#Cc1ccc(-c2ccc[nH]2)cc1 + methane (C) -> hydrogen cyanide (C#N) + Cc1ccc(-c2ccc[nH]2)cc1,9.2,8.1,-5.9
N#Cc1ccc(-c2ccc[nH]2)cc1 + nitric acid (O[N+](=O)[O-]) -> N#Cc1ccc(-c2cc([N+](=O)[O-])c[nH]2)cc1 + water (O),-29.8,-28.2,20.7
N#Cc1ccc(-c2ccc[nH]2)cc1 + water (O) -> NC(=O)c1ccc(-c2ccc[nH]2)cc1,-17.7,-6.3,4.6
N#Cc1ccc(-c2ccc[nH]2)cc1 + nitric acid (O[N+](=O)[O-]) -> N#Cc1ccc(-c2ccc([N+](=O)[O-])[nH]2)cc1 + water (O),-30.4,-28.7,21.0